## Computed bond dissociation enthalpies (isolated molecules, 298.15 K, ±0.4 kcal/mol)

### NCNCC1CC1

| bond | radicals formed | bond dissociation enthalpy (kcal/mol) |
| --- | --- | --- |
| C-H | NCNCC1[CH]C1 + [H] | 108.9 |
| C-H | NCNC[C]1CC1 + [H] | 106.9 |
| N-H | [NH]CNCC1CC1 + [H] | 101.2 |
| N-H | NC[N]CC1CC1 + [H] | 94.5 |
| C-H | N[CH]NCC1CC1 + [H] | 91.4 |
| C-C | [CH2]NCN + [CH]1CC1 | 91.4 |
| C-H | NCN[CH]C1CC1 + [H] | 91.2 |
| C-N | [NH2] + [CH2]NCC1CC1 | 80.6 |
| C-N | [NH]CN + [CH2]C1CC1 | 79.5 |
| C-N | [CH2]N + [NH]CC1CC1 | 78.2 |

### Nc1cccnc1Cl

| bond | radicals formed | bond dissociation enthalpy (kcal/mol) |
| --- | --- | --- |
| C-H | Nc1c[c]cnc1Cl + [H] | 113.7 |
| C-H | Nc1[c]ccnc1Cl + [H] | 113.0 |
| C-H | Nc1cc[c]nc1Cl + [H] | 109.4 |
| C-N | [NH2] + Clc1[c]cccn1 | 107.3 |
| C-Cl | Nc1[c]nccc1 + [Cl] | 93.6 |
| N-H | [NH]c1cccnc1Cl + [H] | 92.1 |